Enthalpies of isomers of C9H16S (calculated, isolated molecules, 298.15 K, ±0.8 kJ/mol)

isomer: enthalpy above the lowest of these (kJ/mol)
CS[C@H]1CCC[C@@H]1C1CC1: 0.0
CS[C@H]1CCC[C@H]1C1CC1: 4.6